Calculated geometry (isolated molecules, Å, at the energy minimum):

19
C5H7NO5S
H 3.130 1.534 -0.493
H -3.002 -0.558 0.453
C -2.608 -1.945 1.979
O -1.088 -0.272 1.201
O 0.626 2.196 0.581
C 2.389 1.691 -1.272
C -2.465 -0.606 1.397
N -2.727 -2.990 2.455
H 0.785 -1.543 -1.578
C -0.527 -0.836 0.131
C 0.891 -0.353 -0.099
H 1.473 -0.378 0.823
O -0.180 1.473 -1.660
O 1.497 -1.098 -1.096
H -2.846 0.138 2.088
H 2.380 2.733 -1.583
O -1.059 -1.620 -0.607
S 0.784 1.405 -0.602
H 2.548 1.030 -2.117
SMILES: CS(=O)(=O)[C@H](O)C(=O)OCC#N

46
C16H22ClN3O4
C 3.669 1.640 3.750
C 0.548 -0.193 1.574
C -0.050 1.205 1.540
C -0.150 -2.587 0.855
H 4.316 0.856 4.133
H 0.436 1.819 2.293
O 4.148 0.231 1.595
H -1.202 -3.293 -0.910
N -1.290 0.416 -1.071
C -1.569 1.200 1.721
C -2.454 1.929 -5.208
C -2.221 -0.054 1.127
C 2.233 -0.953 0.034
H -1.969 2.090 1.238
C -1.429 -0.614 -0.053
C -1.671 2.898 -4.666
H -1.969 -1.473 -0.464
H 0.745 -2.879 1.406
O 2.591 1.072 2.999
N 0.954 -0.995 -0.647
H 1.027 -2.844 -1.395
H 0.796 -0.109 -1.117
H -1.820 1.265 2.779
C 2.992 0.355 1.939
N 1.956 -0.224 1.272
H -0.983 -2.689 1.553
H 2.986 -0.431 -0.549
H -1.386 3.821 -5.137
C -1.913 1.222 -3.216
H -0.563 -4.552 0.132
H -2.950 1.827 -6.156
H 4.252 2.314 3.129
H 3.197 2.178 4.565
H -2.286 -0.835 1.886
O -2.615 0.901 -4.342
O 0.809 -3.736 -1.094
C -1.317 2.438 -3.365
H 2.585 -1.963 0.247
Cl 0.230 -0.880 3.230
H -2.573 -0.635 -2.327
C -0.046 -1.114 0.428
H -3.238 0.162 0.800
C -1.949 0.247 -2.148
C -0.343 -3.574 -0.292
H -0.710 2.931 -2.627
H 0.196 1.611 0.559
SMILES: COC(=O)N1CN[C@]2(CCO)[C@H](/N=C/c3ccco3)CCC[C@]12Cl

46
C16H22ClN3O4
C -1.173 2.343 0.489
C 0.070 0.304 2.233
H -1.456 -3.275 0.256
H -3.226 -0.490 0.082
O 3.080 3.417 -0.024
H 2.076 5.812 0.258
C -1.104 -0.756 0.284
H 0.310 -0.788 4.055
H -2.662 1.269 1.646
H -3.285 1.980 0.186
C -2.430 1.443 0.595
N 1.350 1.993 0.326
H 0.050 -2.825 -3.457
H -0.935 0.576 2.555
Cl -0.071 1.371 -1.810
H 0.139 -5.388 -4.451
C -0.723 -3.837 -1.699
H -0.122 -1.808 2.692
N -0.745 -1.637 -0.812
C 0.491 -0.952 2.993
O 1.863 -1.254 2.861
C -0.657 -5.871 -2.487
H 1.323 -0.650 -0.679
H -0.938 2.779 1.460
H 2.016 -1.305 1.906
C 1.889 3.209 0.012
H -2.285 0.244 -1.198
N 1.405 -0.350 0.287
H 0.607 6.049 -0.730
C 0.032 1.540 0.039
C -1.007 -2.873 -0.658
C -0.233 -3.739 -2.967
C 0.081 0.140 0.695
C 1.474 5.421 -0.557
C 2.267 0.829 0.366
H 2.084 5.354 -1.454
H -0.808 -6.931 -2.406
H -1.378 -1.353 1.161
O -0.988 -5.141 -1.395
H -1.332 3.165 -0.199
C -0.190 -5.069 -3.479
C -2.327 0.093 -0.123
H 2.819 0.850 1.304
H 2.969 0.861 -0.464
H 0.735 1.117 2.528
O 0.946 4.135 -0.217
SMILES: COC(=O)N1CN[C@]2(CCO)[C@H](/N=C/c3ccco3)CCC[C@@]12Cl

46
C16H22ClN3O4
C -0.408 1.511 -2.886
H 3.002 -1.159 0.978
H -1.289 6.046 -3.630
H -0.984 5.533 -0.964
C 0.953 -1.215 0.347
H 0.181 -6.315 2.437
N -1.321 -1.248 -0.215
C 2.431 0.729 0.060
O -0.669 3.584 -1.568
O 2.290 -3.401 1.662
H -2.231 1.122 2.813
H 1.712 -5.942 1.596
H -0.910 1.634 -0.363
C -1.077 5.105 -3.155
H -0.937 3.603 -4.825
H -2.911 -0.663 0.778
C -1.029 -2.488 0.510
H 1.898 -0.207 1.959
C -0.892 3.836 -3.776
H -1.136 -1.385 -1.204
H -0.454 1.181 -3.922
C -0.645 2.942 -2.773
Cl 1.482 -1.806 -1.333
C -0.103 0.943 -0.603
C 0.954 -5.571 2.280
H 3.212 1.326 0.533
O -3.115 -0.246 1.628
C -2.105 0.724 1.807
C -0.932 4.890 -1.824
N -0.179 0.606 -2.017
N 0.373 -2.349 0.981
H -1.682 -2.598 1.373
C 1.222 1.637 -0.196
H -1.140 -3.351 -0.144
C 1.100 -3.398 1.460
H 2.833 0.382 -0.891
H -2.248 1.560 1.113
H 1.476 2.361 -0.969
H 1.016 2.221 0.702
C -0.300 -0.304 0.263
O 0.284 -4.441 1.715
H 0.007 0.924 2.027
C -0.691 0.159 1.691
C 2.143 -0.496 0.936
H 1.424 -5.300 3.222
H -0.604 -0.675 2.387
SMILES: COC(=O)N1CN[C@]2(CCO)[C@H](/N=C\c3ccco3)CCC[C@@]12Cl

22
C6H12O4
H -0.392 1.244 -1.429
O 0.962 -1.733 -1.013
H -1.189 -3.960 1.187
H -0.077 -3.906 -0.201
C 0.615 2.503 -0.051
H 1.323 0.884 -1.250
C 0.422 1.166 -0.705
H -1.476 3.151 -0.276
H -0.795 0.370 0.879
H 0.980 -0.702 1.834
H -0.494 4.161 0.902
H -0.969 -1.214 -1.075
O 1.215 -0.037 1.179
H 1.717 -1.537 -0.445
C -0.164 -1.263 -0.335
C -0.501 3.435 0.100
C -0.905 -3.405 0.298
O 0.493 3.640 -0.908
H -1.757 -3.354 -0.384
O -0.534 -2.106 0.726
C 0.096 0.091 0.309
H 1.431 2.572 0.657
SMILES: CO[C@H](O)[C@@H](O)C[C@@H]1CO1